Calculated tautomers (isolated molecules, 298.15 K, ±3 kJ/mol)

tautomer A: tautomer B; ΔH (A to B) (kJ/mol); ΔG (A to B) (kJ/mol); B at equilibrium (%)
- CS(=O)(=O)C1CCN(C(N)=O)C(=O)C1: CS(=O)(=O)C1C=C(O)N(C(N)=O)CC1; 68.9; 71.6; <1
- CS(=O)(=O)C1CCN(C(N)=O)C(=O)C1: CS(=O)(=O)C1CCN(C(=N)O)C(=O)C1; 60.1; 62.4; <1
- CS(=O)(=O)C1CCN(C(N)=O)C(=O)C1: CS(=O)(=O)C1C=C(O)N(C(=N)O)CC1; 152.5; 152.7; <1